## Bonds broken and formed (calculated, isolated molecules, 298.15 K, bond dissociation enthalpies in kcal/mol, from a machine-learned potential, ±0.7 kcal/mol)

CC(=O)CCc1cccc(Cc2ccccc2)c1 + water, O -> O=C(O)CCc1cccc(Cc2ccccc2)c1 + methane, C; broken C-C in CC(=O)CCc1cccc(Cc2ccccc2)c1 85.6, O-H in water, O 118.6; formed C-O in O=C(O)CCc1cccc(Cc2ccccc2)c1 111.0, C-H in methane, C 104.7; ΔH 204.2 - 215.7 = -11.5 kcal/mol